**Conformers (calculated, isolated molecules, atoms numbered as in the SMILES, hydrogens last, ±0.1 kcal/mol)**

C#COc1c(SCCl)nn(C(=O)OCO)c1S

{"conformer": "1", "shape": "C2-O3-C4-C5 -53°; C4-C5-S6-C7 -161°; C5-S6-C7-Cl8 76°; N9-N10-C11-O12 3°; N10-C11-O13-C14 -178°; hydrogen bond O15-H···O12 2.24 Å", "energy_above_the_lowest_kcal_per_mol": 0.00}
{"conformer": "2", "shape": "C2-O3-C4-C5 -90°; C4-C5-S6-C7 171°; C5-S6-C7-Cl8 -79°; N9-N10-C11-O12 -179°; N10-C11-O13-C14 -179°; hydrogen bond O15-H···O12 2.25 Å", "energy_above_the_lowest_kcal_per_mol": 0.08}
{"conformer": "3", "shape": "C2-O3-C4-C5 -65°; C4-C5-S6-C7 -47°; C5-S6-C7-Cl8 -65°; N9-N10-C11-O12 177°; N10-C11-O13-C14 178°; hydrogen bond O15-H···O12 2.26 Å", "energy_above_the_lowest_kcal_per_mol": 0.85}
{"conformer": "4", "shape": "C2-O3-C4-C5 53°; C4-C5-S6-C7 172°; C5-S6-C7-Cl8 -177°; N9-N10-C11-O12 2°; N10-C11-O13-C14 -178°; hydrogen bond O15-H···O12 2.25 Å", "energy_above_the_lowest_kcal_per_mol": 1.11}
{"conformer": "5", "shape": "C2-O3-C4-C5 53°; C4-C5-S6-C7 164°; C5-S6-C7-Cl8 -76°; N9-N10-C11-O12 177°; N10-C11-O13-C14 178°", "energy_above_the_lowest_kcal_per_mol": 1.48}

C#COc1cc(C#C)c(Cl)c2nc(C=C)c(C#C)nc12

{"conformer": "1", "shape": "C2-O3-C4-C5 1°; N12-C13-C14-C15 0°", "energy_above_the_lowest_kcal_per_mol": 0.00}
{"conformer": "2", "shape": "C2-O3-C4-C5 0°; N12-C13-C14-C15 163°", "energy_above_the_lowest_kcal_per_mol": 2.56}
{"conformer": "3", "shape": "C2-O3-C4-C5 -119°; N12-C13-C14-C15 0°", "energy_above_the_lowest_kcal_per_mol": 2.71}
{"conformer": "4", "shape": "C2-O3-C4-C5 -121°; N12-C13-C14-C15 163°", "energy_above_the_lowest_kcal_per_mol": 5.20}